## Bonds broken and formed, computed (isolated molecules, 298.15 K, bond dissociation enthalpies in kcal/mol, ±0.6 kcal/mol)

O=CCNS(=O)(=O)c1cccc(O)c1 + methane, C → CS(=O)(=O)NCC=O + phenol, Oc1ccccc1: ΔH 2.6 kcal/mol
  broken: S-C in O=CCNS(=O)(=O)c1cccc(O)c1 85.3, C-H in methane, C 104.7
  formed: S-C in CS(=O)(=O)NCC=O 74.8, C-H in phenol, Oc1ccccc1 112.6